**Bonds broken and formed (computed, gas phase, 298.15 K, bond dissociation enthalpies in kcal/mol, from a machine-learned potential, ±0.6 kcal/mol)**

CC(C)(C)c1cccc(F)n1 + BrBr -> Fc1cccc(Br)n1 + CC(C)(C)Br; broken C-C in CC(C)(C)c1cccc(F)n1 97.9, Br-Br in BrBr 46.0; formed C-Br in Fc1cccc(Br)n1 77.9, C-Br in CC(C)(C)Br 71.1; ΔH 143.9 - 149.0 = -5.1 kcal/mol